## Geometry, calculated (isolated molecules, Å, at the energy minimum)

36
C11H14N4O5S2
S 1.902 -1.940 -1.517
N -0.365 -0.310 -3.254
C -2.656 0.723 2.458
H -2.523 -0.275 4.344
H 0.482 -0.875 -3.258
O -2.100 0.186 -1.798
N 3.024 2.503 -1.591
H -1.824 1.361 4.340
H -0.276 -2.999 -1.486
O -0.807 -1.221 2.325
C -2.636 0.740 3.969
H 3.299 0.005 1.265
H -1.545 -0.275 -4.727
H 1.268 -1.019 0.585
H 1.398 1.456 -2.294
N 4.086 1.697 0.389
C -0.168 -0.264 -0.762
C 2.202 0.539 -0.510
C 3.207 0.699 0.437
H 0.704 -3.436 -0.065
O -0.048 1.138 2.203
O -1.320 -0.953 -4.084
O -3.669 -0.117 2.012
H 1.071 -4.141 -1.652
H -2.721 1.731 2.038
C 3.946 2.546 -0.630
H -3.741 -0.016 1.053
C -0.824 -0.183 -1.960
S -1.028 0.132 1.910
C -1.196 0.089 0.145
C 2.156 1.493 -1.519
N -2.339 0.351 -0.432
C 1.246 -0.624 -0.433
C 0.723 -3.249 -1.136
H -3.585 1.142 4.314
H 4.655 3.360 -0.679

Structure: CS[C@@H](c1cncnc1)c1c(S(=O)(=O)[C@H](C)O)noc1NO